Bond strengths (computed, isolated molecules, 298.15 K, ±2 kJ/mol)

CC(C)CC(=O)c1cccc(Br)c1:

bond,radicals formed,bond dissociation enthalpy (kJ/mol)
C-H,CC(C)CC(=O)c1cc[c]c(Br)c1 + [H] (hydrogen atom),478
C-H,CC(C)CC(=O)c1[c]c(Br)ccc1 + [H] (hydrogen atom),472
C-H,CC(C)CC(=O)c1c[c]cc(Br)c1 + [H] (hydrogen atom),472
C-H,CC(C)CC(=O)c1[c]ccc(Br)c1 + [H] (hydrogen atom),470
C-H,[CH2]C(C)CC(=O)c1cccc(Br)c1 + [H] (hydrogen atom),426
C-C,CC(C)C[C]=O + Brc1c[c]ccc1,408
C-H,C[C](C)CC(=O)c1cccc(Br)c1 + [H] (hydrogen atom),405
C-H,CC(C)[CH]C(=O)c1cccc(Br)c1 + [H] (hydrogen atom),385
C-C,[CH3] (methyl radical) + C[CH]CC(=O)c1cccc(Br)c1,370
C-C,[CH2]C(C)C + O=[C]c1cccc(Br)c1,356
C-C,C[CH]C (isopropyl radical) + [CH2]C(=O)c1cccc(Br)c1,346
C-Br,CC(C)CC(=O)c1c[c]ccc1 + [Br] (bromine atom),342

CC(C)CC(=O)c1cccc(C#N)c1:

bond,radicals formed,bond dissociation enthalpy (kJ/mol)
C-C,CC(C)CC(=O)c1c[c]ccc1 + [C]#N,556
C-H,CC(C)CC(=O)c1cc[c]c(C#N)c1 + [H] (hydrogen atom),480
C-H,CC(C)CC(=O)c1[c]c(C#N)ccc1 + [H] (hydrogen atom),475
C-H,CC(C)CC(=O)c1c[c]cc(C#N)c1 + [H] (hydrogen atom),474
C-H,CC(C)CC(=O)c1[c]ccc(C#N)c1 + [H] (hydrogen atom),471
C-H,[CH2]C(C)CC(=O)c1cccc(C#N)c1 + [H] (hydrogen atom),427
C-C,CC(C)C[C]=O + N#Cc1c[c]ccc1,409
C-H,C[C](C)CC(=O)c1cccc(C#N)c1 + [H] (hydrogen atom),405
C-H,CC(C)[CH]C(=O)c1cccc(C#N)c1 + [H] (hydrogen atom),384
C-C,[CH3] (methyl radical) + C[CH]CC(=O)c1cccc(C#N)c1,371
C-C,[CH2]C(C)C + N#Cc1cccc([C]=O)c1,358
C-C,C[CH]C (isopropyl radical) + [CH2]C(=O)c1cccc(C#N)c1,346

CC(C)CC(=O)c1cccc(C(F)(F)F)c1:

bond,radicals formed,bond dissociation enthalpy (kJ/mol)
C-F,CC(C)CC(=O)c1cccc([C](F)F)c1 + [F] (fluorine atom),499
C-H,CC(C)CC(=O)c1cc[c]c(C(F)(F)F)c1 + [H] (hydrogen atom),478
C-H,CC(C)CC(=O)c1c[c]cc(C(F)(F)F)c1 + [H] (hydrogen atom),474
C-H,CC(C)CC(=O)c1[c]c(C(F)(F)F)ccc1 + [H] (hydrogen atom),473
C-H,CC(C)CC(=O)c1[c]ccc(C(F)(F)F)c1 + [H] (hydrogen atom),470
C-C,CC(C)CC(=O)c1c[c]ccc1 + F[C](F)F,460
C-H,[CH2]C(C)CC(=O)c1cccc(C(F)(F)F)c1 + [H] (hydrogen atom),426
C-C,CC(C)C[C]=O + FC(F)(F)c1c[c]ccc1,409
C-H,C[C](C)CC(=O)c1cccc(C(F)(F)F)c1 + [H] (hydrogen atom),405
C-H,CC(C)[CH]C(=O)c1cccc(C(F)(F)F)c1 + [H] (hydrogen atom),384
C-C,[CH3] (methyl radical) + C[CH]CC(=O)c1cccc(C(F)(F)F)c1,371
C-C,[CH2]C(C)C + O=[C]c1cccc(C(F)(F)F)c1,357
C-C,C[CH]C (isopropyl radical) + [CH2]C(=O)c1cccc(C(F)(F)F)c1,346